Geometry, calculated (isolated molecules, Å, at the energy minimum)

20
C6H9NO4
H -1.465 1.745 1.791
H -0.460 -1.505 -3.585
C -0.610 0.769 3.182
O -0.825 1.823 0.161
O -1.674 1.406 2.687
H -1.473 -0.333 -1.401
C -0.303 0.717 0.006
H 0.758 -0.815 0.762
O -0.605 0.287 4.281
C 0.609 0.722 2.264
C 0.449 -1.157 -1.675
C 0.533 -1.492 -3.137
N 0.353 0.085 0.984
H 0.949 1.744 2.090
H -0.350 0.791 -2.099
H 1.384 0.165 2.777
H 1.023 -2.451 -3.270
O 1.041 -1.808 -0.839
C -0.440 0.022 -1.333
H 1.105 -0.715 -3.646

Structure: CC(=O)CC(=O)NCC(=O)O

24
C8H13NO2
C -0.092 1.604 -0.862
C 1.888 -2.042 0.562
H -0.697 1.345 -1.730
H -0.145 -2.236 1.058
C -2.054 3.217 -0.404
C -0.194 -0.809 -0.501
H 3.494 -3.325 1.138
H 2.610 -3.836 -0.319
C -0.935 2.365 0.124
H 0.231 -2.879 -0.511
C 2.515 -3.404 0.678
H -2.696 1.092 -0.255
H 0.748 2.211 -1.200
O -1.235 -0.941 -1.127
H -0.409 2.738 0.993
C 0.432 -2.037 0.149
H 1.308 0.344 0.189
H -2.260 4.150 0.096
H 1.874 -4.069 1.256
O 2.518 -1.034 0.812
N 0.438 0.365 -0.322
C -2.359 1.937 0.327
H -2.774 2.013 1.320
H -2.205 3.230 -1.473

Structure: CC(=O)CC(=O)NCC1CC1

24
C7H13NO3
H -1.060 3.718 -2.094
C -1.078 2.177 -0.605
H -1.928 2.262 -2.547
H -2.661 3.382 -1.375
O -1.660 1.955 0.438
H 1.870 -2.035 -0.550
C 0.162 -2.709 0.026
O 1.816 -0.118 -0.701
C 0.346 1.732 -0.868
H 0.506 1.594 -1.935
H 0.712 -0.725 2.831
H -1.017 -2.130 1.723
O 1.502 -2.911 -0.366
C 0.890 0.492 -0.175
H -0.327 -1.981 -0.631
H 0.435 -3.049 2.122
C 0.805 -0.980 1.777
N 0.346 0.163 1.004
C 0.040 -2.263 1.476
H -0.355 -3.659 -0.103
H -0.468 0.688 1.290
H 0.988 2.569 -0.574
H 1.862 -1.120 1.557
C -1.730 2.945 -1.720

Structure: CC(=O)CC(=O)NCCCO

30
C12H15NO2
H -3.408 -1.364 0.776
C 2.251 -0.914 0.038
H -2.099 -1.634 2.861
H 0.882 -2.139 1.089
C 1.889 -1.285 -1.388
N 0.795 0.840 -1.779
C -0.855 2.272 -0.636
H -0.206 -0.105 3.326
H -1.109 1.126 -2.459
H 2.249 -1.555 2.074
H -0.068 2.539 -2.629
C -0.787 0.008 2.421
H 1.582 1.174 -1.243
O -0.305 -1.075 -2.334
H 1.652 -2.340 -1.487
C 1.953 -1.929 1.099
O 2.724 0.176 0.290
C -1.208 1.189 0.348
C -1.848 -0.851 2.160
H 2.470 -2.863 0.876
C -0.342 1.718 -1.966
H -2.841 0.422 -0.818
C -2.268 0.316 0.094
H 0.366 1.676 1.720
C -0.469 1.018 1.517
H -0.094 2.922 -0.198
H 2.739 -1.036 -2.023
H -1.727 2.897 -0.840
C 0.669 -0.505 -1.878
C -2.586 -0.696 0.990

Structure: CC(=O)CC(=O)NCCc1ccccc1

17
C5H8ClNO2
H -0.269 -1.846 -0.019
Cl 0.127 0.694 3.952
C 0.764 -0.933 -2.673
H -1.366 1.764 2.485
C -0.478 -0.859 -0.445
H 0.936 0.775 0.911
H -0.013 -0.403 -3.224
C -0.940 0.017 0.710
O 1.686 0.134 -0.761
O -2.092 -0.044 1.091
N -0.006 0.829 1.272
H 1.733 -0.736 -3.119
H 0.272 2.495 2.458
C -0.301 1.576 2.436
H -1.335 -0.992 -1.102
H 0.528 -1.996 -2.729
C 0.752 -0.475 -1.242

Structure: CC(=O)CC(=O)NCCl

19
C5H10N2O2
H -0.794 -0.921 -2.699
N -0.222 0.299 -1.120
H -1.198 0.792 -2.861
H 1.138 1.183 -3.250
H 1.437 -0.418 -3.111
C 0.485 -0.596 -0.406
H 0.227 -0.049 3.789
H -0.691 1.036 -0.617
H -1.078 -1.074 3.222
H 1.541 0.315 1.191
C -0.465 0.395 1.815
O -1.112 1.288 1.307
O 1.020 -1.576 -0.904
C -0.427 0.092 -2.550
C -0.709 -0.047 3.229
C 0.654 -0.317 1.082
N 0.739 0.263 -3.379
H 0.888 -1.267 1.557
H -1.434 0.603 3.706

Structure: CC(=O)CC(=O)NCN